Enthalpies of isomers (calculated, isolated molecules, 298.15 K, ±0.5 kcal/mol)

C15H24N6O2:

isomer	enthalpy above the lowest of these (kcal/mol)
CC(=O)[C@H]1CCC[C@H]2CCCNCC[C@@]2(C(=O)c2nn[nH]n2)N1	0.0
CC(=O)[C@H]1CCC[C@@H]2CCCNCC[C@@]2(C(=O)c2nn[nH]n2)N1	3.3
CC(=O)[C@H]1CCC[C@@H]2CCCNCC[C@]2(C(=O)c2nn[nH]n2)N1	5.9
CC(=O)[C@H]1CCC[C@H]2CCCNCC[C@]2(C(=O)c2nn[nH]n2)N1	7.7

C8H7F4P:

isomer	enthalpy above the lowest of these (kcal/mol)
F[P@H]Cc1ccc(C(F)(F)F)cc1	0.0
Fc1ccc(C[P@H]C(F)(F)F)cc1	26.6